Geometry of CC(=O)N[C@H]1CCCC[C@H]1CC[C@@H]1CCCS1, C14H25NOS (calculated, gas phase, Å, at the energy minimum)

42
CC(=O)N[C@H]1CCCC[C@H]1CC[C@@H]1CCCS1
H 0.235 1.569 -2.463
H 1.825 -0.859 -4.253
O 2.472 -0.516 -1.748
H 0.250 -4.869 2.711
H 0.568 -0.751 1.836
H 0.198 3.733 -1.584
C -1.695 2.039 -0.415
H -0.874 -2.537 -0.165
H -2.248 -0.568 0.147
H 1.455 -3.179 1.141
H -2.697 1.840 -0.029
H 2.156 2.784 -0.376
H -0.758 -4.291 1.384
H 2.630 0.706 -4.249
H 0.567 -1.575 -0.471
C 0.688 1.214 -0.410
C -0.368 -1.604 0.096
C 1.146 2.614 -0.001
H -0.775 -3.314 4.270
H 1.395 -2.693 2.837
H -1.249 3.500 1.091
H -0.710 1.017 1.166
C 0.191 3.698 -0.490
C -1.201 -3.356 3.269
C -0.226 -3.986 2.286
C -1.228 3.430 -0.000
C -0.004 -1.642 1.577
H -1.913 4.190 -0.380
H 1.367 0.480 0.020
H -1.413 -0.472 -1.392
H 0.534 4.676 -0.152
C 1.742 0.170 -3.916
C -0.744 0.946 0.073
H -1.778 1.989 -1.508
S -1.486 -1.661 2.662
C 1.716 0.181 -2.406
H 0.863 0.631 -4.361
H 1.194 2.649 1.091
H -2.155 -3.876 3.313
C 0.786 -2.896 1.954
N 0.809 1.024 -1.847
C -1.263 -0.437 -0.309

Rotational constants (GHz): 0.597, 0.258, 0.203